## Calculated conformers (isolated molecules, atoms numbered as in the SMILES, hydrogens last, from a machine-learned potential, ±0.1 kcal/mol)

### C=C(CO/C=C/OC(F)(F)F)OC(C)=O

| conformer | shape | ΔE (kcal/mol) |
| --- | --- | --- |
| 1 | C1-C2-C3-O4 -7°; C2-C3-O4-C5 -80°; C3-O4-C5-C6 5°; C5-C6-O7-C8 -125°; C6-O7-C8-F9 63° | 0.00 |
| 2 | C1-C2-C3-O4 -116°; C2-C3-O4-C5 -101°; C3-O4-C5-C6 -1°; C5-C6-O7-C8 -117°; C6-O7-C8-F9 -56° | 1.19 |
| 3 | C1-C2-C3-O4 -122°; C2-C3-O4-C5 -179°; C3-O4-C5-C6 1°; C5-C6-O7-C8 122°; C6-O7-C8-F9 178° | 1.27 |
| 4 | C1-C2-C3-O4 -133°; C2-C3-O4-C5 -177°; C3-O4-C5-C6 -3°; C5-C6-O7-C8 -121°; C6-O7-C8-F9 64° | 1.30 |
| 5 | C1-C2-C3-O4 2°; C2-C3-O4-C5 -180°; C3-O4-C5-C6 1°; C5-C6-O7-C8 118°; C6-O7-C8-F9 57° | 1.42 |

### CC(=O)n1nc(Cl)nc1B(O)O

| conformer | shape | ΔE (kcal/mol) |
| --- | --- | --- |
| 1 | C1-C2-N4-N5 0°; N8-C9-B10-O11 0°; C9-B10-O11-H16 0°; C9-B10-O12-H17 1°; hydrogen bond O11-H···N8 2.27 Å; hydrogen bond O12-H···O3 1.80 Å | 0.00 |
| 2 | C1-C2-N4-N5 -19°; N8-C9-B10-O11 -27°; C9-B10-O11-H16 2°; C9-B10-O12-H17 -176° | 5.34 |
| 3 | C1-C2-N4-N5 163°; N8-C9-B10-O11 172°; C9-B10-O11-H16 -177°; C9-B10-O12-H17 1°; hydrogen bond O12-H···N8 2.17 Å | 9.00 |

### CC(C)c1ccc(C#N)nc1

| conformer | shape | ΔE (kcal/mol) |
| --- | --- | --- |
| 1 | C1-C2-C4-C5 -62° | 0.00 |
| 2 | C1-C2-C4-C5 118° | 0.32 |